**Molecules in contact, computed (gas phase, best geometry found, against the relaxed molecules far apart, from a machine-learned potential, ±0.004 eV)**

pair: interaction energy (eV)
ClCl with BrBr: -0.086
CCCCCBr with S: -0.137
C#CC(Cl)Cl with COC=O: -0.167
CC(=O)C1C=C1 with C#C: -0.170
C#CCC[SiH3] with CC#N: -0.181
CC=O with BrBr: -0.224
CC#C/C=N/C with CC(C)=O: -0.243
O=CCOC=O with CC=O: -0.250
C=C/C=N/CCl with N#Cc1ccccc1: -0.255
CS(C)=O with NN: -0.277
CSC[S@@](C)=O with ClC(Cl)Cl: -0.334
C/C(S)=N/O with CNC(C)=O: -0.475